**Electron affinities of radicals, computed (isolated molecules, 298.15 K, ±0.5 kcal/mol)**

radical                                 anion                                    electron affinity (kcal/mol)
[N-]=[N+]=NC(=O)[CH][SiH3]              [N-]=[N+]=NC(=O)[CH-][SiH3]              65.1
[N-]=[N+]=NC(=O)[CH]c1ccc(C(F)(F)F)cc1  [N-]=[N+]=NC(=O)[CH-]c1ccc(C(F)(F)F)cc1  66.3